Isomers, calculated (isolated molecules, 298.15 K):

**C15H15NO2 (±0.8 kcal/mol)**

isomer: enthalpy above the lowest of these (kcal/mol)
O=C(CCc1ccccc1)Nc1cccc(O)c1: 0.0
COC(=O)CNc1cccc(-c2ccccc2)c1: 9.8

**C11H10BrNO3 (±0.3 kcal/mol)**

O=C1[C@H](Br)CC[C@@H]1c1ccc([N+](=O)[O-])cc1: 0.0
O=C1[C@@H](Br)CC[C@@H]1c1ccc([N+](=O)[O-])cc1: 1.2

**C5H9BO5 (±0.5 kcal/mol)**

CC(=O)O/C=C(\O)CB(O)O: 0.0
COC(=O)/C=C\[C@@H](O)B(O)O: 6.5
O=C(/C=C\[C@@H](O)B(O)O)CO: 20.4
O=C(CB(O)O)[C@@H](O)[C@@H]1CO1: 24.1
CO[C@@H](O)/C=C/C(=O)B(O)O: 26.0

**C18H28NO2P (±0.3 kcal/mol)**

CP(C)[C@@H]1C[C@@H](OC(=O)c2c[nH]c(C(C)(C)C)c2)[C@@H]2CC[C@@H]21: 0.0
CP(C)[C@@H]1C[C@H](OC(=O)c2c[nH]c(C(C)(C)C)c2)[C@@H]2CC[C@@H]21: 0.9
CP(C)[C@@H]1C[C@H](OC(=O)c2c[nH]c(C(C)(C)C)c2)[C@@H]2CC[C@H]21: 19.8
CP(C)[C@@H]1C[C@@H](OC(=O)c2c[nH]c(C(C)(C)C)c2)[C@@H]2CC[C@H]21: 20.2

**C5H13NO3S (±0.5 kcal/mol)**

C[C@@H](CCN)OS(C)(=O)=O: 0.0
C[N+](C)([O-])CCS(C)(=O)=O: 60.3

**C15H14ClF2NO (±0.3 kcal/mol)**

O[C@@H]1[C@@H](C#Cc2ccc(C(F)F)cc2)[C@H]2NC[C@H](Cl)[C@@H]12: 0.0
O[C@@H]1[C@H](C#Cc2ccc(C(F)F)cc2)[C@@H]2NC[C@@H](Cl)[C@H]12: 0.0
O[C@@H]1[C@@H](C#Cc2ccc(C(F)F)cc2)[C@@H]2NC[C@@H](Cl)[C@@H]12: 23.5
O[C@@H]1[C@@H](C#Cc2ccc(C(F)F)cc2)[C@H]2NC[C@H](Cl)[C@H]12: 27.3

**C5H5ClO2S2 (±0.5 kcal/mol)**

CS(=O)(=O)c1cscc1Cl: 0.0
CS(=O)(=O)c1ccc(Cl)s1: 1.9

**C4H9NOS2 (±0.4 kcal/mol)**

CSCSCC(N)=O: 0.0
CC(=O)CSSCN: 9.1
CSCC(=S)OCN: 18.2